Conformers (calculated, gas phase, atoms numbered as in the SMILES, hydrogens last, machine-learned potential, ±0.1 kcal/mol):

**Cc1ccc(N)c2c1nc(N)n2C(=O)[C@H]1C[C@H](CN)[C@H](O)C1**

conformer: shape | ΔE (kcal/mol)
1: C4-C5-N6-H28 17°; N9-C10-N11-H30 -15°; C10-N12-C13-O14 -46°; N12-C13-C15-C16 174°; C16-C17-C18-N19 -60°; hydrogen bond N11-H···O14 2.09 Å; hydrogen bond O21-H···N19 1.93 Å | 0.00
2: C4-C5-N6-H28 15°; N9-C10-N11-H30 141°; C10-N12-C13-O14 -139°; N12-C13-C15-C16 134°; C16-C17-C18-N19 -169°; hydrogen bond N6-H···O14 1.92 Å; hydrogen bond O21-H···N19 2.05 Å | 0.50
3: C4-C5-N6-H28 16°; N9-C10-N11-H30 -157°; C10-N12-C13-O14 -29°; N12-C13-C15-C16 -174°; C16-C17-C18-N19 -62°; hydrogen bond N6-H···O21 2.20 Å; hydrogen bond N11-H···O14 1.97 Å; hydrogen bond O21-H···N19 1.85 Å | 1.03
4: C4-C5-N6-H28 -15°; N9-C10-N11-H30 -131°; C10-N12-C13-O14 143°; N12-C13-C15-C16 -170°; C16-C17-C18-N19 -175°; hydrogen bond N6-H···O14 1.90 Å; hydrogen bond O21-H···N19 2.07 Å | 1.50
5: C4-C5-N6-H28 139°; N9-C10-N11-H30 -159°; C10-N12-C13-O14 -48°; N12-C13-C15-C16 176°; C16-C17-C18-N19 177°; hydrogen bond N11-H···O14 2.10 Å | 3.76

**Cc1ccc(N)c2c1nc(N)n2C(=O)[C@H]1C[C@H](CN)[C@@H](O)C1**

1: C4-C5-N6-H28 19°; N9-C10-N11-H30 -159°; C10-N12-C13-O14 -42°; N12-C13-C15-C16 156°; C16-C17-C18-N19 -179°; hydrogen bond N11-H···O14 2.07 Å; hydrogen bond O21-H···N19 2.08 Å | 0.00
2: C4-C5-N6-H28 -21°; N9-C10-N11-H30 -172°; C10-N12-C13-O14 39°; N12-C13-C15-C16 104°; C16-C17-C18-N19 -179°; hydrogen bond N11-H···O14 1.97 Å; hydrogen bond O21-H···O14 1.97 Å | 3.12
3: C4-C5-N6-H28 139°; N9-C10-N11-H30 166°; C10-N12-C13-O14 -48°; N12-C13-C15-C16 -176°; C16-C17-C18-N19 57°; hydrogen bond N11-H···O14 1.99 Å | 3.41
4: C4-C5-N6-H28 145°; N9-C10-N11-H30 -160°; C10-N12-C13-O14 -39°; N12-C13-C15-C16 140°; C16-C17-C18-N19 64°; hydrogen bond N11-H···O14 2.06 Å | 3.51
5: C4-C5-N6-H28 14°; N9-C10-N11-H30 -134°; C10-N12-C13-O14 -134°; N12-C13-C15-C16 91°; C16-C17-C18-N19 58°; hydrogen bond N6-H···O14 1.96 Å; hydrogen bond O21-H···O14 2.04 Å | 3.89

**Cc1ccc(N)c2c1nc(N)n2C(=O)[C@H]1C[C@@H](CN)[C@@H](O)C1**

1: C4-C5-N6-H28 -145°; N9-C10-N11-H30 160°; C10-N12-C13-O14 40°; N12-C13-C15-C16 105°; C16-C17-C18-N19 176°; hydrogen bond N11-H···O14 2.06 Å; hydrogen bond O21-H···O14 1.97 Å | 0.00
2: C4-C5-N6-H28 18°; N9-C10-N11-H30 -161°; C10-N12-C13-O14 -47°; N12-C13-C15-C16 176°; C16-C17-C18-N19 172°; hydrogen bond N11-H···O14 2.08 Å; hydrogen bond O21-H···N19 2.11 Å | 0.45
3: C4-C5-N6-H28 21°; N9-C10-N11-H30 -12°; C10-N12-C13-O14 -38°; N12-C13-C15-C16 135°; C16-C17-C18-N19 -62°; hydrogen bond N11-H···O14 2.05 Å; hydrogen bond O21-H···O14 1.97 Å | 1.06
4: C4-C5-N6-H28 147°; N9-C10-N11-H30 -129°; C10-N12-C13-O14 -131°; N12-C13-C15-C16 52°; C16-C17-C18-N19 63°; hydrogen bond N6-H···O14 1.99 Å; hydrogen bond O21-H···N19 1.91 Å | 2.84
5: C4-C5-N6-H28 -93°; N9-C10-N11-H30 -147°; C10-N12-C13-O14 -51°; N12-C13-C15-C16 -4°; C16-C17-C18-N19 160°; hydrogen bond N6-H···O21 2.05 Å; hydrogen bond N11-H···O14 2.18 Å; hydrogen bond O21-H···N19 2.15 Å | 4.36

**CCO[C@H](Cl)[P@](C)c1cc(CCO)cc2c1C[C@H](C)N2**

1: C1-C2-O3-C4 -176°; C2-O3-C4-Cl5 -71°; O3-C4-P6-C7 -67°; C4-P6-C8-C9 74°; C9-C10-C11-C12 -85° | 0.00
2: C1-C2-O3-C4 -176°; C2-O3-C4-Cl5 -69°; O3-C4-P6-C7 174°; C4-P6-C8-C9 91°; C9-C10-C11-C12 84° | 0.12
3: C1-C2-O3-C4 -180°; C2-O3-C4-Cl5 -71°; O3-C4-P6-C7 50°; C4-P6-C8-C9 -101°; C9-C10-C11-C12 96° | 0.94
4: C1-C2-O3-C4 -176°; C2-O3-C4-Cl5 -77°; O3-C4-P6-C7 47°; C4-P6-C8-C9 92°; C9-C10-C11-C12 -98° | 1.03
5: C1-C2-O3-C4 -81°; C2-O3-C4-Cl5 -87°; O3-C4-P6-C7 46°; C4-P6-C8-C9 94°; C9-C10-C11-C12 -87° | 1.80

**CCO[C@H](Cl)[P@@](C)c1cc(CCO)cc2c1C[C@H](C)N2**

1: C1-C2-O3-C4 -175°; C2-O3-C4-Cl5 -71°; O3-C4-P6-C7 -49°; C4-P6-C8-C9 -73°; C9-C10-C11-C12 -90° | 0.00
2: C1-C2-O3-C4 -85°; C2-O3-C4-Cl5 -87°; O3-C4-P6-C7 -175°; C4-P6-C8-C9 -85°; C9-C10-C11-C12 -84° | 0.89
3: C1-C2-O3-C4 -173°; C2-O3-C4-Cl5 -69°; O3-C4-P6-C7 69°; C4-P6-C8-C9 -102°; C9-C10-C11-C12 -82° | 2.34
4: C1-C2-O3-C4 -84°; C2-O3-C4-Cl5 -88°; O3-C4-P6-C7 -175°; C4-P6-C8-C9 -84°; C9-C10-C11-C12 4° | 2.35
5: C1-C2-O3-C4 -173°; C2-O3-C4-Cl5 74°; O3-C4-P6-C7 -165°; C4-P6-C8-C9 -1°; C9-C10-C11-C12 -92° | 2.95

**CCO[C@H](Cl)[P@@](C)c1cc(CCO)cc2c1C[C@@H](C)N2**

1: C1-C2-O3-C4 -84°; C2-O3-C4-Cl5 -85°; O3-C4-P6-C7 -176°; C4-P6-C8-C9 -84°; C9-C10-C11-C12 -92° | 0.00
2: C1-C2-O3-C4 -175°; C2-O3-C4-Cl5 -70°; O3-C4-P6-C7 -50°; C4-P6-C8-C9 -74°; C9-C10-C11-C12 -83° | 0.64
3: C1-C2-O3-C4 163°; C2-O3-C4-Cl5 61°; O3-C4-P6-C7 -170°; C4-P6-C8-C9 -70°; C9-C10-C11-C12 -91° | 1.12
4: C1-C2-O3-C4 -77°; C2-O3-C4-Cl5 -73°; O3-C4-P6-C7 -51°; C4-P6-C8-C9 -75°; C9-C10-C11-C12 -84° | 3.39
5: C1-C2-O3-C4 176°; C2-O3-C4-Cl5 63°; O3-C4-P6-C7 -172°; C4-P6-C8-C9 -76°; C9-C10-C11-C12 24° | 3.63